Conformers, calculated (isolated molecules, atoms numbered as in the SMILES, hydrogens last, machine-learned potential, ±0.4 kJ/mol)

N[C@H]1C[C@@H]([N+](=O)[O-])CC[C@H]1CO:

| conformer | shape | relative energy (kJ/mol) |
| --- | --- | --- |
| 1 | H13-N1-C2-C3 170°; C3-C4-N5-O6 -115°; C9-C10-C11-O12 -167°; C10-C11-O12-H26 -56°; N1 on C2 equatorial; N5 on C4 equatorial; C11 on C10 axial; hydrogen bond O12-H···N1 2.01 Å | 0.0 |
| 2 | H13-N1-C2-C3 60°; C3-C4-N5-O6 -117°; C9-C10-C11-O12 -57°; C10-C11-O12-H26 -177°; N1 on C2 equatorial; N5 on C4 equatorial; C11 on C10 axial | 9.8 |
| 3 | H13-N1-C2-C3 -49°; C3-C4-N5-O6 63°; C9-C10-C11-O12 70°; C10-C11-O12-H26 -177°; N1 on C2 equatorial; N5 on C4 equatorial; C11 on C10 axial | 12.4 |
| 4 | H13-N1-C2-C3 58°; C3-C4-N5-O6 -119°; C9-C10-C11-O12 -57°; C10-C11-O12-H26 -74°; N1 on C2 equatorial; N5 on C4 equatorial; C11 on C10 axial | 12.9 |
| 5 | H13-N1-C2-C3 60°; C3-C4-N5-O6 -114°; C9-C10-C11-O12 -62°; C10-C11-O12-H26 78°; N1 on C2 equatorial; N5 on C4 equatorial; C11 on C10 axial | 14.4 |

N[C@H]1C[C@@H]([N+](=O)[O-])CC[C@@H]1CO:

| conformer | shape | relative energy (kJ/mol) |
| --- | --- | --- |
| 1 | H13-N1-C2-C3 63°; C3-C4-N5-O6 63°; C9-C10-C11-O12 168°; C10-C11-O12-H26 51°; N1 on C2 equatorial; N5 on C4 equatorial; C11 on C10 equatorial; hydrogen bond O12-H···N1 1.98 Å | 0.0 |
| 2 | H13-N1-C2-C3 54°; C3-C4-N5-O6 63°; C9-C10-C11-O12 -78°; C10-C11-O12-H26 -76°; N1 on C2 equatorial; N5 on C4 equatorial; C11 on C10 equatorial | 7.6 |
| 3 | H13-N1-C2-C3 165°; C3-C4-N5-O6 -115°; C9-C10-C11-O12 -69°; C10-C11-O12-H26 175°; N1 on C2 equatorial; N5 on C4 equatorial; C11 on C10 equatorial | 10.8 |
| 4 | H13-N1-C2-C3 -59°; C3-C4-N5-O6 61°; C9-C10-C11-O12 58°; C10-C11-O12-H26 173°; N1 on C2 equatorial; N5 on C4 equatorial; C11 on C10 equatorial | 12.3 |
| 5 | H13-N1-C2-C3 164°; C3-C4-N5-O6 -114°; C9-C10-C11-O12 -70°; C10-C11-O12-H26 74°; N1 on C2 equatorial; N5 on C4 equatorial; C11 on C10 equatorial | 12.9 |